## Enthalpies of homolysis, calculated (isolated molecules, 298.15 K, some bonds left out, ±2 kJ/mol)

### NCCNC(=O)NCC=O

bond	radicals formed	enthalpy of homolysis (kJ/mol)
C-H	NCCNC(=O)N[CH]C=O + [H]	328.2
C-C	[CH2]NC(=O)NCCN + [CH]=O	330.4
C-C	[CH2]N + [CH2]NC(=O)NCC=O	330.4
C-N	[NH]C(=O)NCCN + [CH2]C=O	356.7
C-N	[NH2] + [CH2]CNC(=O)NCC=O	371.8
C-H	NCCNC(=O)NC[C]=O + [H]	376.3
C-H	N[CH]CNC(=O)NCC=O + [H]	385.6
C-N	[CH2]CN + [NH]C(=O)NCC=O	395.3
C-H	NC[CH]NC(=O)NCC=O + [H]	399.8
C-N	NCCN[C]=O + [NH]CC=O	400.4
C-N	[NH]CCN + O=[C]NCC=O	403.5
N-H	[NH]CCNC(=O)NCC=O + [H]	420.2
N-H	NCCNC(=O)[N]CC=O + [H]	438.1
N-H	NCC[N]C(=O)NCC=O + [H]	442.5

### CC(=O)Oc1cccc(NC(=O)CC2CC2)c1

bond	radicals formed	enthalpy of homolysis (kJ/mol)
C-O	C[C]=O + [O]c1cccc(NC(=O)CC2CC2)c1	321.4
C-N	CC(=O)Oc1cccc([NH])c1 + O=[C]CC1CC1	354.0
C-C	CC(=O)Oc1cccc(N[C]=O)c1 + [CH2]C1CC1	358.2
C-H	CC(=O)Oc1cccc(NC(=O)[CH]C2CC2)c1 + [H]	380.9
C-C	[CH3] + O=[C]Oc1cccc(NC(=O)CC2CC2)c1	396.8
C-C	[CH2]C(=O)Nc1cccc(OC(C)=O)c1 + [CH]1CC1	399.7
N-H	CC(=O)Oc1cccc([N]C(=O)CC2CC2)c1 + [H]	407.8
C-H	[CH2]C(=O)Oc1cccc(NC(=O)CC2CC2)c1 + [H]	412.4
C-O	CC([O])=O + O=C(CC1CC1)Nc1c[c]ccc1	418.1
C-H	CC(=O)Oc1cccc(NC(=O)C[C]2CC2)c1 + [H]	444.8
C-H	CC(=O)Oc1cccc(NC(=O)CC2[CH]C2)c1 + [H]	456.0
C-N	CC(=O)Oc1c[c]ccc1 + [NH]C(=O)CC1CC1	465.9
C-H	CC(=O)Oc1c[c]cc(NC(=O)CC2CC2)c1 + [H]	472.9
C-H	CC(=O)Oc1cc[c]c(NC(=O)CC2CC2)c1 + [H]	475.7
C-H	CC(=O)Oc1[c]ccc(NC(=O)CC2CC2)c1 + [H]	478.2
C-H	CC(=O)Oc1[c]c(NC(=O)CC2CC2)ccc1 + [H]	479.4

### CC(=O)COC(c1nnns1)(C(F)(F)F)C1(C=O)CC1(N)O

bond	radicals formed	enthalpy of homolysis (kJ/mol)
C-O	CC(=O)C[O] + NC1(O)CC1(C=O)[C](c1nnns1)C(F)(F)F	287.2
C-C	CC(=O)CO[C](c1nnns1)C1(C=O)CC1(N)O + F[C](F)F	300.9
C-O	[CH2]C(C)=O + NC1(O)CC1(C=O)C([O])(c1nnns1)C(F)(F)F	319.9
C-C	CC(=O)CO[C](c1nnns1)C(F)(F)F + NC1(O)C[C]1C=O	331.0
C-C	C[C]=O + [CH2]OC(c1nnns1)(C(F)(F)F)C1(C=O)CC1(N)O	342.0
C-C	CC(=O)COC([C]1CC1(N)O)(c1nnns1)C(F)(F)F + [CH]=O	371.4
C-C	[CH3] + NC1(O)CC1(C=O)C(OC[C]=O)(c1nnns1)C(F)(F)F	372.3
C-H	CC(=O)[CH]OC(c1nnns1)(C(F)(F)F)C1(C=O)CC1(N)O + [H]	373.0
C-H	CC(=O)COC(c1nnns1)(C(F)(F)F)C1([C]=O)CC1(N)O + [H]	380.7
C-C	CC(=O)CO[C](C(F)(F)F)C1(C=O)CC1(N)O + [c]1nnns1	403.7
C-H	[CH2]C(=O)COC(c1nnns1)(C(F)(F)F)C1(C=O)CC1(N)O + [H]	410.2
C-N	CC(=O)COC(c1nnns1)(C(F)(F)F)C1(C=O)C[C]1O + [NH2]	413.4
C-O	CC(=O)COC(c1nnns1)(C(F)(F)F)C1(C=O)C[C]1N + [OH]	418.0
C-H	CC(=O)COC(c1nnns1)(C(F)(F)F)C1(C=O)[CH]C1(N)O + [H]	473.1
C-F	CC(=O)COC([C](F)F)(c1nnns1)C1(C=O)CC1(N)O + [F]	529.9

### CC(C)c1nc[nH]n1

bond	radicals formed	enthalpy of homolysis (kJ/mol)
C-C	[CH3] + C[CH]c1nc[nH]n1	332.8
C-H	[CH2]C(C)c1nc[nH]n1 + [H]	430.0
N-H	CC(C)C1=N[N]C=N1 + [H]	443.1
C-C	C[CH]C + [c]1nc[nH]n1	461.1
C-H	CC(C)c1n[c][nH]n1 + [H]	492.4

### C#Cc1c[nH]c2cc(C)ccc12

bond	radicals formed	enthalpy of homolysis (kJ/mol)
N-H	C#CC1=C[N]c2cc(C)ccc21 + [H]	368.4
C-H	C#Cc1c[nH]c2cc([CH2])ccc12 + [H]	371.7
C-C	C#Cc1c[nH]c2c[c]ccc12 + [CH3]	432.4
C-H	C#Cc1c[nH]c2cc(C)[c]cc12 + [H]	472.5
C-H	C#Cc1c[nH]c2[c]c(C)ccc12 + [H]	475.7
C-H	C#Cc1c[nH]c2cc(C)c[c]c12 + [H]	476.4
C-H	C#Cc1[c][nH]c2cc(C)ccc12 + [H]	502.5
C-H	[C]#Cc1c[nH]c2cc(C)ccc12 + [H]	519.1
C-C	[C]#C + Cc1ccc2[c]c[nH]c2c1	620.4

### C=CC=C(CCO)C(=O)C(N)=O

bond	radicals formed	enthalpy of homolysis (kJ/mol)
C-C	[CH2]C(=CC=C)C(=O)C(N)=O + [CH2]O	303.9
C-C	C=CC=C([C]=O)CCO + N[C]=O	324.7
C-H	C=CC=C([CH]CO)C(=O)C(N)=O + [H]	356.6
C-H	C=CC=C(C[CH]O)C(=O)C(N)=O + [H]	393.3
C-H	C=[C]C=C(CCO)C(=O)C(N)=O + [H]	400.0
C-O	[CH2]CC(=CC=C)C(=O)C(N)=O + [OH]	400.7
C-N	C=CC=C(CCO)C(=O)[C]=O + [NH2]	412.0
C-C	C=CC=[C]CCO + NC(=O)[C]=O	412.1
C-C	C=CC=[C]C(=O)C(N)=O + [CH2]CO	427.8
C-H	C=C[C]=C(CCO)C(=O)C(N)=O + [H]	428.2
O-H	C=CC=C(CC[O])C(=O)C(N)=O + [H]	440.7
C-H	[CH]=CC=C(CCO)C(=O)C(N)=O + [H]	469.3
C-C	[CH]=C + [CH]=C(CCO)C(=O)C(N)=O	484.8
N-H	C=CC=C(CCO)C(=O)C([NH])=O + [H]	485.5

### CC(=O)NC1CCN(C(=O)O)CC1

bond	radicals formed	enthalpy of homolysis (kJ/mol)
C-C	[CH3] + O=[C]NC1CCN(C(=O)O)CC1	370.4
C-H	CC(=O)NC1C[CH]N(C(=O)O)CC1 + [H]	394.0
C-H	CC(=O)N[C]1CCN(C(=O)O)CC1 + [H]	398.2
C-N	CC([NH])=O + O=C(O)N1CC[CH]CC1	403.4
C-N	C[C]=O + [NH]C1CCN(C(=O)O)CC1	406.5
C-N	CC(=O)NC1CC[N]CC1 + O=[C]O	409.7
C-H	[CH2]C(=O)NC1CCN(C(=O)O)CC1 + [H]	412.0
C-H	CC(=O)NC1[CH]CN(C(=O)O)CC1 + [H]	423.2
N-H	CC(=O)[N]C1CCN(C(=O)O)CC1 + [H]	450.7
C-O	CC(=O)NC1CCN([C]=O)CC1 + [OH]	451.1
O-H	CC(=O)NC1CCN(C([O])=O)CC1 + [H]	452.0